Computed geometry (isolated molecules, Å, at the energy minimum)

33
C11H15F4NO2
C -1.4986 2.2354 -1.4289
C -1.1448 -0.4560 0.5612
H -1.3460 -1.1749 1.3500
C 2.3241 -0.8349 3.1938
F 1.8823 0.7681 0.8769
F -1.7637 4.5515 -1.4278
C 1.8109 -3.6982 0.0120
H -2.3768 3.4723 -2.9914
C 1.0508 -0.8582 2.3617
H -1.2379 -0.7482 -2.7185
F -0.4064 3.6933 -2.9110
H -0.5868 2.2732 -0.8289
H -2.1667 -1.6989 -0.8279
H 0.8042 0.8058 -1.4486
C -1.5752 3.4913 -2.2551
H 2.0890 -1.0741 4.2286
N 0.1796 -0.5345 0.0872
C 0.3133 -0.1593 -1.3223
H -2.9444 -0.1292 -0.6069
H 0.9019 -0.9104 -1.8463
H 1.6193 -4.7296 -0.1399
F -1.4273 0.7998 1.1477
C -1.1294 -0.1069 -1.8489
H -2.3548 2.2030 -0.7527
O 2.3602 -1.2760 0.3409
C 2.0561 -2.5324 0.1791
H 3.0438 -1.5648 2.8305
H 0.6075 -1.8546 2.3692
C 1.3031 -0.4737 0.9208
H 0.3185 -0.1566 2.7587
O -1.5087 1.1641 -2.3439
H 2.7882 0.1479 3.1663
C -1.9854 -0.6346 -0.6857
SMILES: C#CO[C@](F)(CC)N1C[C@H](OCC(F)F)C[C@@H]1F

33
C11H15F4NO2
H -2.2000 -2.2436 -0.6690
C -3.6712 -0.4483 1.5391
C -4.8305 -0.5120 1.8508
F 0.0940 -1.9728 0.8257
C 3.4152 1.8254 1.1793
F 4.2943 0.5999 -0.6366
O 2.2155 1.1287 1.3896
H -3.7002 -1.3459 -0.7618
F -2.6510 0.9952 -0.4829
H 2.2707 -1.1287 0.2481
C -2.0657 -0.1967 -0.1358
H -0.1295 0.7035 1.6998
C -2.4379 -1.0604 -2.4844
C -2.6370 -1.3006 -0.9954
H -0.4826 1.9459 0.4793
H -0.0425 -1.7900 -1.1526
C 4.5254 0.9418 0.6614
H 1.6595 1.6343 -0.5221
H -5.8512 -0.5505 2.1330
C -0.0427 0.9670 0.6440
H 3.2888 2.6600 0.4829
H -2.8951 -1.8674 -3.0533
H 1.9562 -0.5016 -1.3712
O -2.3983 -0.3985 1.2524
C 1.5855 -0.5342 -0.3501
N -0.6702 -0.0286 -0.2250
F 5.6887 1.6389 0.6879
C 1.4253 0.8846 0.2354
C 0.1974 -1.1496 -0.3094
H -2.9030 -0.1249 -2.7859
H 4.6492 0.0236 1.2334
H 3.7273 2.2157 2.1460
H -1.3843 -1.0103 -2.7528
SMILES: C#CO[C@](F)(CC)N1C[C@@H](OCC(F)F)C[C@H]1F

33
C11H15F4NO2
C 0.8791 -0.1175 0.0579
C -1.2483 -0.2544 -1.0517
C 0.6191 -1.5607 -0.3792
C -1.4915 4.1295 -1.0300
C 2.7941 -3.8102 1.4653
H -2.3556 4.5403 -1.5469
F 4.1353 -3.8364 1.6777
H 2.9138 -1.7303 1.0553
C -1.3583 1.6495 1.6575
H -1.5340 4.4448 0.0103
H -2.2412 0.0962 -0.7874
H -1.4456 2.2904 -2.1795
H -0.5938 4.5472 -1.4782
F 0.8207 2.5960 -0.7237
C -1.5041 2.6125 -1.1408
O -0.4288 2.3064 1.0293
H 2.2848 -3.7954 2.4272
H 1.8433 0.2713 -0.2621
C -2.2075 1.0312 2.2462
F 2.4618 -4.9571 0.8280
H 2.9017 -2.7760 -0.3883
H -1.2723 -2.4208 -1.0939
F -1.2431 -0.3286 -2.4552
H 1.0762 -1.7437 -1.3570
H 0.8065 -0.0521 1.1480
H -2.4286 2.2148 -0.7220
N -0.2089 0.6013 -0.5982
H -2.9573 0.5229 2.7975
C 2.4654 -2.6202 0.6036
C -0.8952 -1.6094 -0.4795
O 1.0641 -2.5262 0.5435
C -0.3490 1.9756 -0.4022
H -1.3028 -1.6909 0.5286
SMILES: C#CO[C@](F)(CC)N1C[C@@H](OCC(F)F)C[C@@H]1F

28
C9H13N3O3
N 0.2741 -0.7857 1.2728
C -0.8566 -0.1842 -0.7204
C 0.9622 1.7345 -0.2694
N -2.0710 -0.4376 2.7273
O 1.3445 1.5569 -1.6733
O 1.9066 1.2047 0.5648
H -1.1959 1.9122 -0.2917
H 1.0911 -0.8289 -1.3913
H -2.8552 0.7653 1.2510
C 2.3858 2.2590 -2.0205
H 0.9286 2.8139 -0.1158
C 0.1661 -1.2771 -1.0328
C -0.8228 0.0327 0.7730
H -1.7898 -0.2245 -1.2627
H 0.4098 -2.7706 -2.4019
H -1.0739 -2.7462 -1.7295
C -2.0243 0.1586 1.6025
C -0.4333 1.1527 -0.1743
C 0.3893 -1.9204 0.3455
H 1.5394 0.3760 0.9466
H -3.1997 -0.6804 4.1904
C 3.3309 2.9144 -2.3746
H 4.1748 3.4724 -2.6890
H 1.3604 -2.4034 0.4447
N -0.3254 -2.1590 -2.0763
H -0.3996 -2.6631 0.5170
H 0.0791 -1.0694 2.2244
O -3.2951 -0.2030 3.3634
SMILES: C#CO[C@H](O)[C@H]1[C@H]2[C@H](N)CN[C@]21/C=N/O